# Computed isomers (gas phase, 298.15 K)

## C13H20N4O (±0.3 kcal/mol)

| isomer | ΔH relative to the lowest isomer listed (kcal/mol) |
| --- | --- |
| c1nnc2c(n1)COC[C@H]2C[C@@H]1CCCCCN1 | 1.1 |
| c1nnc2c(n1)COC[C@H]2C[C@H]1CCCCCN1 | 0.0 |

## C8H10N2O (±0.2 kcal/mol)

| isomer | ΔH relative to the lowest isomer listed (kcal/mol) |
| --- | --- |
| C=C[C@H](N/C=C/C#N)[C@H]1CO1 | 1.5 |
| C=C[C@H](N/C=C/C#N)[C@@H]1CO1 | 0.9 |
| C=C[C@H](N/C=C\C#N)[C@@H]1CO1 | 0.3 |
| C=C[C@H](N/C=C\C#N)[C@H]1CO1 | 0.0 |

## C10H16 (±0.2 kcal/mol)

| isomer | ΔH relative to the lowest isomer listed (kcal/mol) |
| --- | --- |
| C=C(C)[C@H]1CCC=C[C@H]1C | 1.0 |
| C=C(C)[C@H]1CCC=C[C@@H]1C | 0.0 |

## C15H19F2N3O2S (±0.3 kcal/mol)

| isomer | ΔH relative to the lowest isomer listed (kcal/mol) |
| --- | --- |
| CSc1ccccc1C(=O)O[C@]1(C(F)F)CC[C@H]2NCN[C@@H]2N1 | 8.8 |
| CSc1ccccc1C(=O)O[C@]1(C(F)F)CC[C@@H]2NCN[C@H]2N1 | 4.5 |
| CSc1ccccc1C(=O)O[C@]1(C(F)F)CC[C@@H]2NCN[C@@H]2N1 | 1.7 |
| CSc1ccccc1C(=O)O[C@]1(C(F)F)CC[C@H]2NCN[C@H]2N1 | 0.0 |

## C6H9NO3 (±0.5 kcal/mol)

| isomer | ΔH relative to the lowest isomer listed (kcal/mol) |
| --- | --- |
| COC[C@H]1C(=O)N[C@H]1C=O | 39.8 |
| CC(=O)[C@H]1NC(=O)[C@H]1CO | 22.4 |
| CC(=O)C[C@H]1C(=O)N[C@H]1O | 13.1 |
| CC[C@H]1C(=O)N[C@@H]1C(=O)O | 3.8 |
| CC[C@H]1NC(=O)[C@@H]1C(=O)O | 3.0 |
| C[C@H]1C(=O)N[C@@H]1CC(=O)O | 0.0 |

## C7H11N3O (±0.2 kcal/mol)

| isomer | ΔH relative to the lowest isomer listed (kcal/mol) |
| --- | --- |
| NCn1ccc(C/C=N\O)c1 | 0.2 |
| NCn1ccc(C/C=N/O)c1 | 0.0 |

## C9H14O (±0.2 kcal/mol)

| isomer | ΔH relative to the lowest isomer listed (kcal/mol) |
| --- | --- |
| C/C=C/C=C\C=C/COC | 3.3 |
| C/C=C/C=C\C=C\COC | 1.4 |
| C/C=C/C=C/C=C\COC | 1.4 |
| C/C=C/C=C/C=C/COC | 0.0 |

## C9H10FNOS (±0.6 kcal/mol)

| isomer | ΔH relative to the lowest isomer listed (kcal/mol) |
| --- | --- |
| F[C@H]1C[C@@H]2c3ocnc3C[C@@H]2CS1 | 22.9 |
| O=C(c1nc(F)cs1)C1CCCC1 | 10.8 |
| NCC(=O)SCc1ccc(F)cc1 | 6.6 |
| CSc1cccc(NC(=O)CF)c1 | 0.1 |
| CSCNC(=O)c1cccc(F)c1 | 0.0 |